**Calculated conformers (isolated molecules, atoms numbered as in the SMILES, hydrogens last, machine-learned potential, ±0.1 kcal/mol)**

**CC/C=C\C=C/Oc1ccccc1**

| conformer | shape | ΔE (kcal/mol) |
| --- | --- | --- |
| 1 | C1-C2-C3-C4 -114°; C3-C4-C5-C6 -179°; C5-C6-O7-C8 -154°; C6-O7-C8-C9 29° | 0.00 |
| 2 | C1-C2-C3-C4 -112°; C3-C4-C5-C6 178°; C5-C6-O7-C8 154°; C6-O7-C8-C9 -28° | 0.01 |
| 3 | C1-C2-C3-C4 -121°; C3-C4-C5-C6 178°; C5-C6-O7-C8 151°; C6-O7-C8-C9 153° | 0.01 |
| 4 | C1-C2-C3-C4 -109°; C3-C4-C5-C6 -178°; C5-C6-O7-C8 -151°; C6-O7-C8-C9 29° | 0.02 |
| 5 | C1-C2-C3-C4 -109°; C3-C4-C5-C6 180°; C5-C6-O7-C8 -150°; C6-O7-C8-C9 -154° | 0.03 |

**CC/C=C\C=C\Oc1ccccc1**

| conformer | shape | ΔE (kcal/mol) |
| --- | --- | --- |
| 1 | C1-C2-C3-C4 -119°; C3-C4-C5-C6 -179°; C5-C6-O7-C8 154°; C6-O7-C8-C9 -28° | 0.00 |
| 2 | C1-C2-C3-C4 106°; C3-C4-C5-C6 -179°; C5-C6-O7-C8 154°; C6-O7-C8-C9 -29° | 0.03 |
| 3 | C1-C2-C3-C4 -111°; C3-C4-C5-C6 180°; C5-C6-O7-C8 3°; C6-O7-C8-C9 -98° | 0.51 |
| 4 | C1-C2-C3-C4 121°; C3-C4-C5-C6 178°; C5-C6-O7-C8 3°; C6-O7-C8-C9 -102° | 0.55 |
| 5 | C1-C2-C3-C4 -108°; C3-C4-C5-C6 46°; C5-C6-O7-C8 155°; C6-O7-C8-C9 157° | 2.74 |

**COC(=O)CC(=O)C(=O)Cc1ccc(OC)cc1**

| conformer | shape | ΔE (kcal/mol) |
| --- | --- | --- |
| 1 | C1-O2-C3-O4 0°; O2-C3-C5-C6 165°; C3-C5-C6-O7 121°; C5-C6-C8-O9 -20°; C6-C8-C10-C11 -78° | 0.00 |
| 2 | C1-O2-C3-O4 1°; O2-C3-C5-C6 156°; C3-C5-C6-O7 127°; C5-C6-C8-O9 -16°; C6-C8-C10-C11 -75° | 0.02 |
| 3 | C1-O2-C3-O4 -1°; O2-C3-C5-C6 -168°; C3-C5-C6-O7 -112°; C5-C6-C8-O9 6°; C6-C8-C10-C11 -85° | 0.07 |
| 4 | C1-O2-C3-O4 0°; O2-C3-C5-C6 -175°; C3-C5-C6-O7 -120°; C5-C6-C8-O9 29°; C6-C8-C10-C11 -178° | 0.46 |
| 5 | C1-O2-C3-O4 3°; O2-C3-C5-C6 29°; C3-C5-C6-O7 -119°; C5-C6-C8-O9 -6°; C6-C8-C10-C11 -80° | 0.46 |

**O=C(n1cnc2nccnc21)[C@]12CCC[C@H]1CNC2**

| conformer | shape | ΔE (kcal/mol) |
| --- | --- | --- |
| 1 | O1-C2-N3-C4 3°; O1-C2-C12-C13 114° | 0.00 |
| 2 | O1-C2-N3-C4 6°; O1-C2-C12-C13 107° | 0.85 |
| 3 | O1-C2-N3-C4 13°; O1-C2-C12-C13 -131° | 1.30 |
| 4 | O1-C2-N3-C4 -20°; O1-C2-C12-C13 -99° | 2.15 |
| 5 | O1-C2-N3-C4 9°; O1-C2-C12-C13 -10°; hydrogen bond N18-H···N10 2.25 Å | 2.38 |

**O=C(n1cnc2nccnc21)[C@]12CCC[C@@H]1CNC2**

| conformer | shape | ΔE (kcal/mol) |
| --- | --- | --- |
| 1 | O1-C2-N3-C4 -4°; O1-C2-C12-C13 111° | 0.00 |
| 2 | O1-C2-N3-C4 7°; O1-C2-C12-C13 102° | 0.07 |
| 3 | O1-C2-N3-C4 178°; O1-C2-C12-C13 110° | 4.31 |

**CC#CC(=O)CC(=O)C1CC1**

| conformer | shape | ΔE (kcal/mol) |
| --- | --- | --- |
| 1 | C3-C4-C6-C7 76°; C4-C6-C7-O8 -120°; C6-C7-C9-C10 148° | 0.00 |
| 2 | C3-C4-C6-C7 79°; C4-C6-C7-O8 -116°; C6-C7-C9-C10 147° | 0.00 |
| 3 | C3-C4-C6-C7 179°; C4-C6-C7-O8 -114°; C6-C7-C9-C10 -152° | 0.60 |
| 4 | C3-C4-C6-C7 -73°; C4-C6-C7-O8 -5°; C6-C7-C9-C10 145° | 0.94 |
| 5 | C3-C4-C6-C7 72°; C4-C6-C7-O8 1°; C6-C7-C9-C10 144° | 0.95 |